# Calculated isomers of C16H17F2NO3S (isolated molecules, 298.15 K, ±0.3 kcal/mol)

| isomer | enthalpy above the lowest of these (kcal/mol) |
| --- | --- |
| O=[N+]([O-])C(F)(F)[C@]1(CCO)CCC[C@H](C#Cc2ccccc2)S1 | 1.7 |
| O=[N+]([O-])C(F)(F)[C@]1(CCO)CCC[C@@H](C#Cc2ccccc2)S1 | 0.0 |